# Bond lengths and angles (computed, isolated molecules, atoms numbered as in the SMILES, hydrogens last)

## COCN(C)C(=O)CN(C)C

{"bond": "C1-O2", "length_angstrom": 1.417}
{"bond": "O2-C3", "length_angstrom": 1.403}
{"bond": "C3-N4", "length_angstrom": 1.445}
{"bond": "N4-C5", "length_angstrom": 1.453}
{"bond": "N4-C6", "length_angstrom": 1.363}
{"bond": "C6=O7", "length_angstrom": 1.223}
{"bond": "C6-C8", "length_angstrom": 1.521}
{"bond": "C8-N9", "length_angstrom": 1.453}
{"bond": "N9-C10", "length_angstrom": 1.454}
{"bond": "N9-C11", "length_angstrom": 1.452}

{"angle": "C1-O2-C3", "value_degrees": 112.4}
{"angle": "O2-C3-N4", "value_degrees": 112.8}
{"angle": "C3-N4-C5", "value_degrees": 115.4}
{"angle": "C3-N4-C6", "value_degrees": 119.3}
{"angle": "C5-N4-C6", "value_degrees": 125.3}
{"angle": "N4-C6-O7", "value_degrees": 122.4}
{"angle": "N4-C6-C8", "value_degrees": 117.4}
{"angle": "O7-C6-C8", "value_degrees": 120.2}
{"angle": "C6-C8-N9", "value_degrees": 112.7}
{"angle": "C8-N9-C10", "value_degrees": 110.4}
{"angle": "C8-N9-C11", "value_degrees": 109.8}
{"angle": "C10-N9-C11", "value_degrees": 110.2}

## OB(O)[N@]1C[C@@H]1Cl

{"bond": "O1-B2", "length_angstrom": 1.361}
{"bond": "B2-O3", "length_angstrom": 1.365}
{"bond": "B2-N4", "length_angstrom": 1.436}
{"bond": "N4-C5", "length_angstrom": 1.451}
{"bond": "C5-C6", "length_angstrom": 1.484}
{"bond": "C6-Cl7", "length_angstrom": 1.771}
{"bond": "C6-N4", "length_angstrom": 1.412}

{"angle": "O1-B2-O3", "value_degrees": 119.7}
{"angle": "O1-B2-N4", "value_degrees": 117.7}
{"angle": "O3-B2-N4", "value_degrees": 122.5}
{"angle": "B2-N4-C5", "value_degrees": 128.9}
{"angle": "B2-N4-C6", "value_degrees": 130.8}
{"angle": "C5-N4-C6", "value_degrees": 62.4}
{"angle": "N4-C5-C6", "value_degrees": 57.5}
{"angle": "C5-C6-Cl7", "value_degrees": 118.5}
{"angle": "C5-C6-N4", "value_degrees": 60.1}
{"angle": "Cl7-C6-N4", "value_degrees": 119.2}